Computed geometry (isolated molecules, Å, at the energy minimum)

56
C17H33N3O3
O 2.278 1.340 3.044
H -1.405 -2.667 -2.980
H -0.350 -3.540 -4.106
H -4.900 1.630 -1.240
C 0.778 -1.809 -1.568
C -5.121 1.608 2.368
C 5.000 -1.916 -0.843
H -5.650 2.486 2.002
H 2.734 -1.471 -2.272
C 2.148 -0.359 0.974
C -2.384 1.061 -0.330
H 0.279 0.862 -0.335
O -4.272 -0.231 1.142
H -3.578 3.660 1.637
C -3.462 1.886 0.374
N -1.483 0.432 0.624
H 3.379 -1.593 2.384
H 1.936 0.007 -1.765
C -0.444 -1.005 -1.125
H 0.870 -2.704 -0.936
H -2.871 0.345 -1.003
H 4.349 0.500 -1.810
H 4.018 1.209 -0.216
C -0.224 -0.033 0.043
C 2.871 -0.645 2.257
H -1.796 1.744 -0.951
H 0.451 -1.681 1.293
N 2.950 0.119 3.275
C -0.432 -3.150 -3.095
H -1.968 -0.359 1.035
H 2.728 -2.228 0.148
H 2.444 1.812 3.862
H 0.346 -0.113 2.086
H 2.261 0.706 0.761
H 4.816 -1.977 -1.925
H 4.768 -2.884 -0.401
H -5.205 3.053 -0.233
H 6.061 -1.719 -0.697
H -2.129 2.665 1.896
H -3.874 3.063 -1.386
H -1.249 -1.689 -0.840
O 0.637 -2.249 -2.915
C 0.644 -0.610 1.164
N 4.232 -0.879 -0.181
H -2.272 3.674 0.457
H -0.368 -3.981 -2.384
C 4.562 0.423 -0.734
H -0.794 -0.447 -1.997
H 5.626 0.604 -0.590
H -5.823 0.875 2.749
C -2.827 3.039 1.150
C -4.279 0.974 1.289
C -4.426 2.438 -0.683
C 2.091 -1.042 -1.502
C 2.796 -1.173 -0.146
H -4.469 1.938 3.178
SMILES: CO[C@@H]1C[C@@H](NCC(C)(C)C(C)=O)C[C@@H](/C=N\O)[C@H](N(C)C)C1

56
C17H33N3O3
H 0.364 -4.965 1.566
H -2.807 1.953 -1.956
H 0.950 -4.947 -0.104
H -1.120 -0.822 -2.413
H 1.187 -2.853 -1.327
C -1.513 0.521 -0.807
H 2.098 -0.908 -0.385
C 0.012 2.592 -0.578
H 1.949 -4.177 3.007
C -2.799 1.036 -1.368
H -1.585 0.466 2.389
C 2.556 -3.346 2.652
O 2.183 3.337 -1.094
N -3.876 0.383 -1.190
N -1.672 2.147 1.160
H -5.693 0.458 -1.610
H -0.074 -2.796 2.786
C -2.606 3.173 0.727
H -2.909 3.752 1.600
H 0.215 -1.241 1.981
H 3.811 2.849 0.089
C 0.838 -0.173 -1.778
H -2.747 1.703 2.882
H -3.517 2.783 0.258
C 2.239 -2.986 1.221
C 1.673 1.104 -1.849
C -0.099 -2.273 1.831
H -0.735 0.826 -2.803
H 1.168 -0.783 -2.635
C -0.656 0.080 -2.008
H 1.825 1.780 0.197
C -0.817 1.529 0.145
H -0.115 0.917 0.714
H -3.133 0.625 1.532
N 1.094 -0.886 -0.528
H -0.705 -4.447 0.266
H 2.727 0.813 -1.853
O 3.134 -2.729 0.441
H -1.134 -2.261 1.485
O -4.956 1.037 -1.815
H 3.999 4.209 -1.038
H 4.034 2.547 -1.648
H 2.336 -2.489 3.289
C 1.457 2.157 -0.766
C 0.326 -4.424 0.621
H -0.415 2.880 -1.544
H 1.477 1.586 -2.810
H -0.412 -2.287 -0.843
C 0.645 -2.271 -0.570
H 0.041 3.486 0.043
C 3.576 3.216 -0.915
H -1.761 -0.363 -0.215
C 0.775 -2.967 0.785
H 3.611 -3.587 2.733
C -2.322 1.182 2.023
H -2.123 3.854 0.029
SMILES: CO[C@@H]1C[C@@H](NCC(C)(C)C(C)=O)C[C@H](/C=N/O)[C@H](N(C)C)C1

56
C17H33N3O3
H 3.154 -3.359 2.317
H 0.369 -2.178 -0.538
H 5.118 -3.240 -0.740
N 0.913 -1.326 -0.468
H -5.708 2.459 -0.040
H 2.587 2.396 2.757
H -1.142 3.071 0.242
H 3.174 -4.537 0.195
C -4.909 1.722 -0.039
C -2.545 1.444 0.437
H 1.777 -2.281 2.118
H -2.811 0.730 1.240
H -4.896 1.257 -1.021
H -1.458 2.580 1.891
H -1.665 -1.377 -1.280
H 1.574 -3.814 0.325
C -2.124 1.474 -2.036
O 0.900 2.311 1.657
H -3.317 0.096 -1.024
H 1.681 1.064 -0.360
O 4.113 -0.765 0.894
H -1.904 2.524 -1.903
C 0.593 1.103 -0.426
C -1.291 2.200 0.886
C -3.843 3.260 1.406
C -1.352 -0.536 -0.660
H 1.679 0.878 2.931
C 0.027 1.438 0.950
H 2.227 -4.242 -1.259
H 2.647 1.174 1.476
C 4.409 -2.584 -1.245
C 2.009 1.647 2.224
H -0.087 0.516 1.536
H 2.010 -1.903 -2.207
N -3.650 2.397 0.248
H -4.725 3.875 1.238
H -5.152 0.954 0.712
H 0.189 -0.178 -2.094
H 3.215 -1.716 3.006
H -2.571 -0.366 -4.318
C 2.481 -3.840 -0.277
O -2.514 -0.253 -3.367
C 2.865 -2.318 2.174
H 4.198 -3.007 -2.228
H 0.356 1.920 -1.110
N -2.191 1.117 -3.259
H 4.876 -1.610 -1.370
H 2.663 -0.550 -1.280
C 2.166 -1.517 -1.188
C -2.370 0.602 -0.837
C 3.432 -1.770 0.893
H -3.996 2.688 2.335
H -2.998 3.926 1.545
C 3.115 -2.461 -0.442
H -1.401 -0.869 0.381
C 0.100 -0.225 -1.000
SMILES: CO[C@@H]1C[C@@H](NCC(C)(C)C(C)=O)C[C@H](/C=N\O)[C@H](N(C)C)C1

46
C15H24BN3O3
H 0.817 2.102 4.549
C 0.407 1.360 3.867
H 1.439 -0.558 4.207
N 1.070 -2.719 -0.593
H 2.429 0.672 3.430
C -0.048 1.964 2.526
H 0.803 -3.998 1.037
C 1.489 -3.854 0.206
H 1.926 -2.058 1.901
H -2.588 0.846 1.962
H -2.169 0.899 -2.495
H -0.139 4.553 -0.886
N -3.091 0.941 1.084
C -1.860 0.432 -1.560
O 0.285 2.572 -2.151
C 1.292 -1.320 1.429
C 1.416 0.263 3.491
H -1.048 -1.567 -2.036
O 0.197 -0.100 -2.773
C -1.376 1.446 -0.500
H -1.064 2.356 2.574
C -0.718 -0.565 -1.752
H 0.594 2.798 2.228
H 0.487 -0.039 -4.775
H 1.467 -4.742 -0.423
H -0.453 0.897 4.355
H 0.360 1.659 -2.480
C 0.956 -0.161 2.120
H -4.040 1.218 1.288
O -0.698 3.888 -0.477
H 3.007 -2.399 -1.396
C -0.232 -0.454 -4.075
C -0.024 -0.545 -0.421
H -1.223 -0.050 -4.296
H 1.928 -3.427 -2.358
H -2.718 -0.083 -1.127
C 1.969 -2.539 -1.728
H -0.261 -1.541 -4.183
C 0.808 -1.530 0.133
H 2.509 -3.749 0.602
C 0.124 0.810 1.567
H -2.236 2.763 0.791
B -0.563 2.680 -1.102
H 1.673 -1.672 -2.308
C -0.384 0.598 0.290
N -2.519 1.952 0.255
SMILES: CO[C@@H]1C[C@](NN)(B(O)O)c2c3c(cc(N(C)C)c21)CCC3

32
C8H16FN3O4
H -3.039 1.722 -1.021
C 1.262 -0.620 0.499
H 0.350 2.404 2.424
F 1.444 -1.802 1.147
C -1.176 -0.708 0.933
H 0.691 1.170 -1.532
C 0.087 0.121 1.112
H -0.109 -2.661 -0.730
C -0.217 -1.672 -1.175
H -1.202 1.626 2.831
H 2.890 1.253 -1.515
C 1.239 0.312 -1.915
H 1.926 -1.577 -1.257
O 3.526 -0.409 1.103
C 1.104 -0.907 -0.992
N -3.019 0.733 -0.817
H -2.022 -0.164 1.347
C -0.117 1.567 2.949
H -0.385 -1.825 -2.244
O 0.388 0.335 2.472
H -3.786 0.295 -1.316
O 2.591 0.633 -2.184
O 2.451 1.391 0.553
H 0.796 0.042 -2.874
N -1.759 0.222 -1.255
H -0.012 1.071 0.585
H 0.129 1.620 4.005
C -1.438 -1.012 -0.537
H -1.061 -1.639 1.488
N 2.532 0.183 0.759
H -2.276 -1.721 -0.596
H -1.788 0.015 -2.248
SMILES: CO[C@@H]1C[C@@H](NN)C[C@@H](CO)[C@@]1(F)[N+](=O)[O-]

32
C8H16FN3O4
N 1.525 1.220 1.305
H -1.510 -2.231 1.015
O 1.403 0.427 2.226
H 0.570 -2.539 -0.315
H -2.735 -1.094 -0.758
H 0.836 -1.735 1.231
C 0.702 0.904 0.060
H 0.127 3.748 0.339
C -1.385 -0.095 1.123
H -1.325 4.211 1.253
C 0.388 -1.624 0.244
C 1.050 -0.471 -0.501
O 2.223 2.211 1.305
C -0.781 1.102 0.406
H -2.459 0.085 1.211
N -1.767 -1.362 -0.902
O -0.990 2.224 1.225
F 1.064 1.846 -0.863
H -0.979 -0.137 2.132
H -1.266 1.239 -0.567
H 2.999 -0.793 0.365
C -0.904 3.481 0.568
H -1.487 3.472 -0.357
H 0.628 -0.437 -1.510
H -2.433 -3.251 -1.227
C 2.562 -0.648 -0.622
O 2.896 -1.807 -1.364
N -1.693 -2.634 -1.546
H -1.816 -2.486 -2.537
C -1.109 -1.409 0.406
H 2.652 -1.660 -2.279
H 3.012 0.244 -1.065
SMILES: CO[C@@H]1C[C@@H](NN)C[C@H](CO)[C@]1(F)[N+](=O)[O-]